Tautomers, calculated (isolated molecules, 298.15 K, ±0.014 to 0.04 eV)

tautomer A: tautomer B; ΔH (A to B) (eV); ΔG (A to B) (eV)
CS(=O)(=O)c1ccc(N=c2[nH][nH]nc2C(N)F)nn1: CS(=O)(=O)c1ccc(Nc2nn[nH]c2C(N)F)nn1; -0.552; -0.574
CS(=O)(=O)c1ccc(=Nc2[nH]nnc2C(N)F)[nH]n1: CS(=O)(=O)c1ccc(Nc2nn[nH]c2C(N)F)nn1; -0.159; -0.181
CS(=O)(=O)c1ccc(=Nc2nn[nH]c2C(N)F)[nH]n1: CS(=O)(=O)c1ccc(Nc2nn[nH]c2C(N)F)nn1; -0.074; -0.091
CS(=O)(=O)c1ccc(Nc2[nH]nnc2C(N)F)nn1: CS(=O)(=O)c1ccc(Nc2nn[nH]c2C(N)F)nn1; 0.060; 0.051
FC1=CC=CNC1=Cc1ccccc1: Fc1cccnc1Cc1ccccc1; -0.760; -0.756
CC(C)(C)C(=N)C(O)OCCN: CC(C)(C)C(N)C(=O)OCCN; -0.892; -0.880
CC(C)(C)C(N)=C(O)OCCN: CC(C)(C)C(N)C(=O)OCCN; -1.140; -1.157
CC(C)C1(CC=C2N=CC=NN2)CCCC(C(F)F)C1: CC(C)C1(CCc2nccnn2)CCCC(C(F)F)C1; -0.653; -0.618
CC(C)C1(CC=C2N=NC=CN2)CCCC(C(F)F)C1: CC(C)C1(CCc2nccnn2)CCCC(C(F)F)C1; -1.057; -1.014
CC(C)C1(C=CC2=NC=CNN2)CCCC(C(F)F)C1: CC(C)C1(CCc2nccnn2)CCCC(C(F)F)C1; -0.989; -0.945
CC(C)C1(C=CC2=NNC=CN2)CCCC(C(F)F)C1: CC(C)C1(CCc2nccnn2)CCCC(C(F)F)C1; -0.710; -0.668
C#CCC(O)=COC: C#CCC(=O)COC; -0.263; -0.269
C#CC=C(O)COC: C#CCC(=O)COC; -0.095; -0.111
NC(C=CO)CBr: NC(CBr)CC=O; -0.161; -0.191
CC=CC(O)=CCCO: CC=CC(=O)CCCO; -0.307; -0.294
C=CCC(O)=CCCO: CC=CC(=O)CCCO; -0.564; -0.546
C=CCC(=O)CCCO: CC=CC(=O)CCCO; -0.181; -0.163
C=CC=C(O)CCCO: CC=CC(=O)CCCO; -0.399; -0.421
COC(=O)c1ccc2[nH]c(C(F)(F)F)nc2c1: COC(=O)c1ccc2nc(C(F)(F)F)[nH]c2c1; 0.000; 0.005
COC(O)=c1ccc2c(c1)N=C(C(F)(F)F)N=2: COC(=O)c1ccc2nc(C(F)(F)F)[nH]c2c1; -1.735; -1.728
COC(=O)C1C=CC2=NC(C(F)(F)F)=NC2=C1: COC(=O)c1ccc2nc(C(F)(F)F)[nH]c2c1; -1.598; -1.582
CC(O)=CNC(=O)c1cccc(S(C)(=O)=O)c1: CC(=O)CNC(=O)c1cccc(S(C)(=O)=O)c1; -0.309; -0.373
C=C(O)CNC(=O)c1cccc(S(C)(=O)=O)c1: CC(=O)CNC(=O)c1cccc(S(C)(=O)=O)c1; -0.459; -0.528
C=C(O)CN=C(O)c1cccc(S(C)(=O)=O)c1: CC(=O)CNC(=O)c1cccc(S(C)(=O)=O)c1; -1.098; -1.163
CC(O)=CN=C(O)c1cccc(S(C)(=O)=O)c1: CC(=O)CNC(=O)c1cccc(S(C)(=O)=O)c1; -0.740; -0.783
O=S(=O)(O)OC=C(O)O: O=C(O)COS(=O)(=O)O; -1.165; -1.140
C=CN1CCC(F)C=C1O: C=CN1CCC(F)CC1=O; -0.858; -0.849
OC(NC12CSCNC1CCN2)=C1CC1: O=C(NC12CSCNC1CCN2)C1CC1; -1.655; -1.647
OC(=NC12CSCNC1CCN2)C1CC1: O=C(NC12CSCNC1CCN2)C1CC1; -0.601; -0.590